# Reaction thermochemistry, computed (gas phase, 298.15 K, from a machine-learned potential, ±0.8 kcal/mol)

reaction	type	reaction enthalpy (kcal/mol)
C#Cc1ccon1 + nitric acid, O[N+](=O)[O-] -> C#Cc1cc([N+](=O)[O-])on1 + water, O	nitration of the aromatic ring with nitric acid	-19.8
CCC1CCC(Cc2ccccc2)C1 + chlorine, ClCl -> CCC1CC(Cc2ccccc2)CC1Cl + hydrogen chloride, Cl	chlorination of a saturated carbon	-32.3
O=C1CCCC1Oc1ccccc1 + methylamine, CN -> CN=C1CCCC1Oc1ccccc1 + water, O	imine formation with methylamine	-3.2